## Geometry (computed, isolated molecules, Å, at the energy minimum)

### NC(=O)[C@H]1CCO[C@H](/N=N/[C@@H]2CC[C@H]3CCC[C@@H]3C2)C1, C15H25N3O2

Rotational constants (GHz): 0.804, 0.124, 0.114

45
NC(=O)[C@H]1CCO[C@H](/N=N/[C@@H]2CC[C@H]3CCC[C@@H]3C2)C1
N 2.22 4.98 -1.64
C 1.57 5.07 -0.44
O 1.10 6.12 -0.04
C 1.49 3.79 0.36
C 2.36 3.92 1.62
C 2.21 2.67 2.47
O 0.85 2.44 2.83
C -0.03 2.34 1.74
N 0.29 1.11 0.99
N -0.73 0.46 0.71
C -0.45 -0.76 -0.05
C -1.23 -0.68 -1.36
C -1.12 -1.98 -2.17
C -1.55 -3.15 -1.31
C -1.41 -4.56 -1.88
C -1.38 -5.48 -0.63
C -1.20 -4.54 0.59
C -0.73 -3.23 -0.03
C -0.87 -1.96 0.80
C 0.05 3.53 0.80
H 2.55 4.10 -1.98
H 2.28 5.80 -2.21
H 1.86 2.95 -0.23
H 3.41 4.05 1.35
H 2.04 4.80 2.18
H 2.59 1.80 1.93
H 2.74 2.77 3.41
H -1.03 2.25 2.16
H 0.62 -0.81 -0.25
H -0.88 0.17 -1.94
H -2.28 -0.49 -1.12
H -0.08 -2.13 -2.49
H -1.73 -1.90 -3.07
H -2.60 -3.00 -1.01
H -0.46 -4.63 -2.42
H -2.20 -4.82 -2.57
H -2.29 -6.06 -0.54
H -0.56 -6.19 -0.70
H -0.51 -4.94 1.33
H -2.15 -4.38 1.09
H 0.33 -3.34 -0.32
H -0.26 -2.00 1.70
H -1.91 -1.83 1.11
H -0.32 4.41 1.31
H -0.59 3.34 -0.06

### C[S@](=O)C[C@@H](N)C1CC1, C6H13NOS

Rotational constants (GHz): 2.561, 0.804, 0.695

22
C[S@](=O)C[C@@H](N)C1CC1
C -2.10 1.87 -0.60
S -2.64 0.18 -0.30
O -2.85 0.07 1.17
C -1.07 -0.64 -0.70
C -0.00 -0.51 0.39
N -0.33 -1.42 1.47
C 1.35 -0.86 -0.17
C 2.57 -0.29 0.50
C 2.15 0.20 -0.86
H -1.25 2.10 0.03
H -1.86 1.99 -1.65
H -2.94 2.50 -0.34
H -0.73 -0.22 -1.65
H -1.30 -1.69 -0.84
H 0.04 0.54 0.72
H 0.39 -1.38 2.18
H -1.21 -1.14 1.90
H 1.43 -1.87 -0.55
H 2.41 0.38 1.34
H 3.45 -0.91 0.57
H 2.76 -0.09 -1.71
H 1.73 1.19 -0.92

### ClC[C@H]1[C@@H]2CCC[C@H]12, C7H11Cl

Rotational constants (GHz): 4.215, 0.895, 0.817

19
ClC[C@H]1[C@@H]2CCC[C@H]12
Cl 3.26 -1.50 -0.59
C 2.32 0.00 -0.87
C 1.06 0.01 -0.06
C -0.11 0.78 -0.62
C -1.14 1.27 0.36
C -1.42 0.06 1.27
C -1.18 -1.17 0.38
C -0.13 -0.73 -0.61
H 2.10 0.04 -1.93
H 2.98 0.83 -0.61
H 1.21 0.02 1.01
H 0.04 1.32 -1.55
H -2.05 1.55 -0.18
H -0.82 2.14 0.93
H -2.42 0.08 1.69
H -0.72 0.05 2.11
H -2.10 -1.42 -0.17
H -0.89 -2.05 0.96
H 0.02 -1.30 -1.52

### CSc1cncc(C(=O)Oc2ccncc2O)c1, C12H10N2O3S

Rotational constants (GHz): 1.058, 0.163, 0.147

28
CSc1cncc(C(=O)Oc2ccncc2O)c1
C 2.77 -4.11 -0.14
S 3.76 -3.06 -1.22
C 2.82 -1.58 -1.24
C 3.32 -0.53 -2.02
N 2.73 0.66 -2.13
C 1.59 0.86 -1.46
C 1.02 -0.13 -0.66
C -0.24 0.09 0.10
O -0.74 -0.74 0.82
O -0.75 1.31 -0.11
C -1.86 1.76 0.59
C -1.77 3.04 1.11
C -2.89 3.59 1.72
N -4.05 2.95 1.84
C -4.11 1.71 1.34
C -3.06 1.06 0.70
O -3.29 -0.18 0.20
C 1.64 -1.37 -0.54
H 3.31 -5.05 -0.08
H 2.69 -3.68 0.86
H 1.79 -4.29 -0.56
H 4.24 -0.66 -2.58
H 1.12 1.82 -1.56
H -0.85 3.59 1.02
H -2.84 4.59 2.13
H -5.05 1.19 1.43
H -2.49 -0.71 0.36
H 1.19 -2.12 0.08

### CC(C)[C@]1([C@H](O)c2cc(C(F)(F)F)ccc2C=O)CCNCN1, C16H21F3N2O2

Rotational constants (GHz): 0.408, 0.179, 0.162

44
CC(C)[C@]1([C@H](O)c2cc(C(F)(F)F)ccc2C=O)CCNCN1
C 1.73 -1.68 -2.65
C 2.20 -1.12 -1.30
C 3.05 -2.19 -0.61
C 1.05 -0.58 -0.39
C 0.12 0.29 -1.27
O 0.90 1.34 -1.82
C -1.09 0.83 -0.54
C -1.04 2.10 0.02
C -2.11 2.60 0.75
C -2.00 3.98 1.33
F -3.01 4.27 2.15
F -2.00 4.91 0.36
F -0.86 4.13 2.01
C -3.26 1.84 0.94
C -3.33 0.57 0.37
C -2.26 0.07 -0.37
C -2.43 -1.30 -0.96
O -3.26 -2.07 -0.55
C 1.70 0.27 0.73
C 1.00 0.21 2.08
N 0.65 -1.15 2.47
C -0.24 -1.71 1.48
N 0.25 -1.72 0.09
H 0.96 -2.44 -2.51
H 1.34 -0.90 -3.30
H 2.57 -2.15 -3.16
H 2.83 -0.26 -1.50
H 3.31 -1.94 0.42
H 2.56 -3.16 -0.61
H 3.98 -2.31 -1.16
H -0.23 -0.36 -2.07
H 0.35 1.84 -2.42
H -0.15 2.70 -0.10
H -4.09 2.23 1.51
H -4.20 -0.05 0.49
H -1.80 -1.56 -1.82
H 1.79 1.30 0.38
H 2.72 -0.08 0.88
H 1.64 0.65 2.85
H 0.07 0.78 2.07
H 1.50 -1.72 2.54
H -1.15 -1.12 1.53
H -0.49 -2.73 1.73
H 0.75 -2.58 -0.06

### N#CCCC[C@H](Cl)C1CC1, C8H12ClN

Rotational constants (GHz): 1.576, 0.636, 0.485

22
N#CCCC[C@H](Cl)C1CC1
N 0.84 3.59 -1.32
C 0.88 3.16 -0.24
C 0.92 2.57 1.10
C 0.71 1.06 1.06
C -0.65 0.69 0.48
C -0.94 -0.80 0.44
Cl -1.02 -1.47 2.12
C 0.04 -1.60 -0.37
C -0.16 -1.63 -1.86
C -0.42 -2.86 -1.03
H 1.88 2.82 1.55
H 0.14 3.05 1.70
H 1.50 0.61 0.47
H 0.79 0.67 2.07
H -0.73 1.06 -0.54
H -1.44 1.18 1.06
H -1.94 -0.96 0.03
H 1.06 -1.58 -0.01
H 0.72 -1.62 -2.49
H -1.01 -1.11 -2.26
H 0.28 -3.68 -1.10
H -1.45 -3.15 -0.87